Conformers, computed (isolated molecules, atoms numbered as in the SMILES, hydrogens last, machine-learned potential, ±0.1 kcal/mol)

CCCN(C)/C=C\c1ccc(C#N)cc1:

| conformer | shape | ΔE (kcal/mol) |
| --- | --- | --- |
| 1 | C1-C2-C3-N4 62°; C2-C3-N4-C5 74°; C3-N4-C6-C7 170°; C6-C7-C8-C9 -36° | 0.00 |
| 2 | C1-C2-C3-N4 -179°; C2-C3-N4-C5 -75°; C3-N4-C6-C7 -166°; C6-C7-C8-C9 -149° | 0.41 |
| 3 | C1-C2-C3-N4 178°; C2-C3-N4-C5 -76°; C3-N4-C6-C7 179°; C6-C7-C8-C9 -36° | 0.74 |
| 4 | C1-C2-C3-N4 -57°; C2-C3-N4-C5 -59°; C3-N4-C6-C7 -53°; C6-C7-C8-C9 156° | 0.83 |

CCCN(C)/C=C/c1ccc(C)cc1:

| conformer | shape | ΔE (kcal/mol) |
| --- | --- | --- |
| 1 | C1-C2-C3-N4 -60°; C2-C3-N4-C5 -62°; C3-N4-C6-C7 -155°; C6-C7-C8-C9 -160° | 0.00 |
| 2 | C1-C2-C3-N4 -180°; C2-C3-N4-C5 69°; C3-N4-C6-C7 151°; C6-C7-C8-C9 162° | 0.01 |
| 3 | C1-C2-C3-N4 -178°; C2-C3-N4-C5 -68°; C3-N4-C6-C7 -150°; C6-C7-C8-C9 -159° | 0.02 |
| 4 | C1-C2-C3-N4 -63°; C2-C3-N4-C5 -64°; C3-N4-C6-C7 -159°; C6-C7-C8-C9 -12° | 0.21 |
| 5 | C1-C2-C3-N4 -177°; C2-C3-N4-C5 -73°; C3-N4-C6-C7 7°; C6-C7-C8-C9 -23° | 0.93 |

CCCN(C)/C=C\c1ccc(C)cc1:

| conformer | shape | ΔE (kcal/mol) |
| --- | --- | --- |
| 1 | C1-C2-C3-N4 61°; C2-C3-N4-C5 -162°; C3-N4-C6-C7 -168°; C6-C7-C8-C9 20° | 0.00 |
| 2 | C1-C2-C3-N4 -63°; C2-C3-N4-C5 -78°; C3-N4-C6-C7 -161°; C6-C7-C8-C9 -142° | 0.37 |
| 3 | C1-C2-C3-N4 -170°; C2-C3-N4-C5 -80°; C3-N4-C6-C7 23°; C6-C7-C8-C9 58° | 0.49 |
| 4 | C1-C2-C3-N4 -176°; C2-C3-N4-C5 -68°; C3-N4-C6-C7 -172°; C6-C7-C8-C9 22° | 0.92 |
| 5 | C1-C2-C3-N4 -60°; C2-C3-N4-C5 -53°; C3-N4-C6-C7 48°; C6-C7-C8-C9 27° | 1.06 |